Bonds broken and formed (calculated, isolated molecules, 298.15 K, bond dissociation enthalpies in kcal/mol, machine-learned potential, ±0.5 kcal/mol)

COC(=O)NCN + ClCl → Cl + COC(=O)NC(N)Cl; broken H-C in COC(=O)NCN 94.4, Cl-Cl in ClCl 57.8; formed H-Cl in Cl 103.0, C-Cl in COC(=O)NC(N)Cl 81.2; ΔH 152.2 - 184.2 = -32.0 kcal/mol